# Calculated bond dissociation enthalpy by substituent (isolated molecules, 298.15 K, ±2 kJ/mol)

substituent,molecule,product,bond dissociation enthalpy (kJ/mol)
carboxymethyl,O=C(O)CCc1cccc(CO)c1,O=C(O)CCc1[c]ccc(CO)c1 + [H],470.9
ethyl,CCCc1cccc(CO)c1,CCCc1[c]ccc(CO)c1 + [H],471.1
benzyl,OCc1cccc(CCc2ccccc2)c1,OCc1cc[c]c(CCc2ccccc2)c1 + [H],471.2
allyl,C=CCCc1cccc(CO)c1,C=CCCc1[c]ccc(CO)c1 + [H],471.3
propargyl,C#CCCc1cccc(CO)c1,C#CCCc1[c]ccc(CO)c1 + [H],471.4